# Calculated bonds broken and formed (isolated molecules, 298.15 K, bond dissociation enthalpies in kcal/mol, machine-learned potential, ±0.5 kcal/mol)

CCCSCCl + hydrogen bromide (Br) -> ClCSCCBr + methane (C)
Broken: C-C in CCCSCCl 88.4, Br-H in hydrogen bromide (Br) 87.2
Formed: C-Br in ClCSCCBr 69.4, C-H in methane (C) 104.7
ΔH = 175.6 - 174.1 = 1.5 kcal/mol

COc1ccccc1C(C)(C)C + hydrogen bromide (Br) -> CC(C)(C)c1ccccc1Br + methanol (CO)
Broken: C-O in COc1ccccc1C(C)(C)C 98.4, Br-H in hydrogen bromide (Br) 87.2
Formed: C-Br in CC(C)(C)c1ccccc1Br 76.6, O-H in methanol (CO) 104.7
ΔH = 185.6 - 181.3 = 4.3 kcal/mol